Calculated vibrations (gas phase, harmonic)

**C1CC[C@@H]2NCC[C@@H]3NCC[C@H]3[C@H]2C1, C12H22N2**

Vibrational wavenumbers, cm⁻¹: 61, 92, 138, 168, 215, 238, 270, 290, 306, 335, 381, 396, 425, 444, 481, 503, 537, 557, 588, 694, 769, 778, 797, 830, 859, 865, 894, 902, 915, 935, 956, 974, 978, 991, 1035, 1057, 1073, 1076, 1092, 1108, 1120, 1130, 1131, 1146, 1165, 1183, 1199, 1200, 1229, 1246, 1255, 1270, 1280, 1293, 1308, 1321, 1326, 1342, 1346, 1356, 1357, 1368, 1374, 1380, 1388, 1395, 1399, 1404, 1410, 1420, 1462, 1484, 1490, 1491, 1494, 1495, 1498, 1505, 1508, 1532, 2929, 2939, 2982, 2987, 2993, 3012, 3012, 3014, 3019, 3023, 3027, 3053, 3060, 3061, 3073, 3076, 3078, 3079, 3086, 3109, 3530, 3553
Zero-point energy: 210.7 kcal/mol
Entropy at 298.15 K (vibrations below 60 cm^-1 counted as 60): 446.1 J/(mol K)
Rotational constants (GHz): 1.091, 0.562, 0.405

**C1CC[C@@H]2NCC[C@H]3NCC[C@@H]3[C@@H]2C1, C12H22N2**

Vibrational wavenumbers, cm⁻¹: 76, 90, 128, 146, 161, 255, 279, 291, 305, 312, 352, 389, 398, 464, 492, 531, 574, 585, 651, 683, 738, 775, 798, 823, 847, 867, 877, 900, 918, 932, 946, 964, 992, 1009, 1014, 1048, 1057, 1069, 1074, 1108, 1108, 1127, 1134, 1142, 1170, 1173, 1190, 1201, 1215, 1244, 1257, 1278, 1280, 1297, 1310, 1320, 1329, 1339, 1347, 1351, 1353, 1368, 1377, 1383, 1390, 1392, 1399, 1408, 1416, 1428, 1462, 1479, 1486, 1491, 1493, 1494, 1499, 1505, 1513, 1531, 2919, 2961, 2963, 2977, 2988, 3013, 3015, 3018, 3033, 3045, 3055, 3058, 3059, 3074, 3076, 3082, 3082, 3085, 3099, 3111, 3532, 3548
Zero-point energy: 210.7 kcal/mol
Entropy at 298.15 K (vibrations below 60 cm^-1 counted as 60): 447.6 J/(mol K)
Rotational constants (GHz): 1.176, 0.548, 0.430

**C1CC[C@@H]2NCN[C@@H]3NC[C@@H]3[C@@H]2C1, C10H19N3**

Vibrational wavenumbers, cm⁻¹: 102, 129, 162, 181, 226, 278, 312, 320, 330, 370, 414, 441, 490, 501, 559, 613, 636, 707, 753, 775, 796, 840, 844, 852, 890, 918, 923, 956, 971, 998, 1008, 1026, 1036, 1049, 1057, 1089, 1093, 1104, 1132, 1150, 1157, 1182, 1197, 1214, 1222, 1241, 1268, 1278, 1292, 1303, 1324, 1334, 1344, 1353, 1368, 1372, 1378, 1385, 1387, 1391, 1396, 1418, 1432, 1474, 1484, 1492, 1497, 1500, 1508, 1528, 1532, 2905, 2966, 2979, 3007, 3011, 3023, 3023, 3033, 3057, 3068, 3071, 3074, 3084, 3084, 3090, 3102, 3520, 3528, 3537
Zero-point energy: 185.1 kcal/mol
Entropy at 298.15 K (vibrations below 60 cm^-1 counted as 60): 418.6 J/(mol K)
Rotational constants (GHz): 1.310, 0.713, 0.565

**C1CC[C@@H]2NCN[C@@H]3NC[C@@H]3[C@H]2C1, C10H19N3**

Vibrational wavenumbers, cm⁻¹: 77, 96, 149, 176, 226, 266, 286, 318, 346, 370, 409, 441, 450, 485, 529, 585, 607, 659, 689, 783, 793, 855, 863, 870, 892, 916, 947, 957, 976, 1001, 1012, 1042, 1048, 1066, 1070, 1087, 1118, 1125, 1144, 1152, 1161, 1178, 1198, 1213, 1232, 1242, 1251, 1276, 1291, 1303, 1312, 1318, 1342, 1350, 1371, 1376, 1380, 1385, 1389, 1390, 1396, 1402, 1412, 1478, 1487, 1489, 1492, 1496, 1507, 1524, 1529, 2978, 2983, 2991, 3000, 3006, 3020, 3025, 3028, 3044, 3060, 3071, 3075, 3079, 3084, 3087, 3096, 3517, 3519, 3546
Zero-point energy: 184.8 kcal/mol
Entropy at 298.15 K (vibrations below 60 cm^-1 counted as 60): 427.5 J/(mol K)
Rotational constants (GHz): 1.282, 0.673, 0.474

**C1CC[C@@H]2O[C@@H]3CCC[C@@H]3[C@H]2C1, C11H18O**

Vibrational wavenumbers, cm⁻¹: 70, 96, 136, 215, 241, 248, 302, 376, 431, 441, 480, 519, 574, 583, 631, 760, 801, 823, 837, 862, 870, 887, 914, 917, 933, 956, 972, 1000, 1033, 1053, 1069, 1077, 1096, 1114, 1125, 1137, 1158, 1175, 1189, 1202, 1224, 1238, 1264, 1278, 1287, 1290, 1313, 1322, 1335, 1338, 1347, 1354, 1358, 1365, 1373, 1379, 1392, 1410, 1424, 1480, 1492, 1494, 1495, 1507, 1508, 1515, 2942, 3008, 3025, 3030, 3036, 3037, 3041, 3046, 3051, 3051, 3068, 3074, 3086, 3088, 3092, 3104, 3108, 3117
Zero-point energy: 173.1 kcal/mol
Entropy at 298.15 K (vibrations below 60 cm^-1 counted as 60): 409.1 J/(mol K)
Rotational constants (GHz): 1.905, 0.702, 0.599

**C1CC[C@@H]2O[C@H]3CCC[C@@H]3[C@@H]2C1, C11H18O**

Vibrational wavenumbers, cm⁻¹: 76, 126, 133, 192, 213, 297, 320, 370, 410, 441, 470, 506, 605, 646, 678, 710, 763, 773, 820, 844, 869, 888, 892, 917, 946, 964, 978, 997, 1007, 1036, 1060, 1092, 1095, 1113, 1140, 1154, 1173, 1178, 1185, 1207, 1229, 1247, 1265, 1275, 1282, 1297, 1309, 1311, 1330, 1349, 1353, 1365, 1378, 1388, 1393, 1399, 1405, 1424, 1428, 1476, 1493, 1494, 1497, 1507, 1508, 1523, 2961, 2996, 3002, 3015, 3025, 3031, 3033, 3050, 3056, 3061, 3071, 3075, 3080, 3084, 3088, 3100, 3114, 3127
Zero-point energy: 173.2 kcal/mol
Entropy at 298.15 K (vibrations below 60 cm^-1 counted as 60): 406.8 J/(mol K)
Rotational constants (GHz): 1.955, 0.703, 0.598